**Computed heats of reaction (isolated molecules, 298.15 K, from a machine-learned potential, ±0.8 kcal/mol)**

| reaction | type | reaction enthalpy (kcal/mol) | Gibbs energy of reaction (kcal/mol) |
| --- | --- | --- | --- |
| CC(=O)Nc1nccc(Br)n1 + ClCl (chlorine) -> O=C(CCl)Nc1nccc(Br)n1 + Cl (hydrogen chloride) | chlorination of a saturated carbon | -23.3 | -22.3 |
| CC(=O)Nc1nccc(Br)n1 + C (methane) -> CC (ethane) + O=CNc1nccc(Br)n1 | exchange of groups with methane | 7.3 | 6.4 |
| CC(=O)Nc1nccc(C(N)=O)n1 + ClCl (chlorine) -> CC(=O)Nc1ncc(Cl)c(C(N)=O)n1 + Cl (hydrogen chloride) | chlorination of the aromatic ring | -21.5 | -20.9 |
| CC(=O)Nc1nccc(C(N)=O)n1 + O[N+](=O)[O-] (nitric acid) -> CC(=O)Nc1ncc([N+](=O)[O-])c(C(N)=O)n1 + O (water) | nitration of the aromatic ring with nitric acid | -18.1 | -16.6 |
| CC(=O)Nc1nccc(Cl)n1 + C (methane) -> CC (ethane) + O=CNc1nccc(Cl)n1 | exchange of groups with methane | 7.3 | 6.3 |
| CC(=O)Nc1nccc(Cl)n1 + ClCl (chlorine) -> CC(=O)Nc1nc(Cl)cc(Cl)n1 + Cl (hydrogen chloride) | chlorination of the aromatic ring | -29.9 | -29.4 |
| CC(=O)Nc1nccc([N+](=O)[O-])n1 + ClCl (chlorine) -> O=C(CCl)Nc1nccc([N+](=O)[O-])n1 + Cl (hydrogen chloride) | chlorination of a saturated carbon | -23.5 | -22.5 |
| CC(=O)Nc1nccc([N+](=O)[O-])n1 + O[N+](=O)[O-] (nitric acid) -> CC(=O)Nc1nc([N+](=O)[O-])cc([N+](=O)[O-])n1 + O (water) | nitration of the aromatic ring with nitric acid | -23.3 | -21.9 |